# Conformers (calculated, gas phase, atoms numbered as in the SMILES, hydrogens last, from a machine-learned potential, ±0.004 eV)

## CS(=O)(=O)c1cc(Cl)[nH]n1

| conformer | shape | energy above the lowest (eV) |
| --- | --- | --- |
| 1 | C1-S2-C5-C6 -180° | 0.000 |
| 2 | C1-S2-C5-C6 0° | 0.172 |

## CCO[C@@H]1[C@H](C)SC[C@H]1[N+](=O)[O-]

| conformer | shape | energy above the lowest (eV) |
| --- | --- | --- |
| 1 | C1-C2-O3-C4 -177°; C2-O3-C4-C5 -78°; C8-C9-N10-O11 66° | 0.000 |
| 2 | C1-C2-O3-C4 -82°; C2-O3-C4-C5 -87°; C8-C9-N10-O11 67° | 0.040 |
| 3 | C1-C2-O3-C4 -180°; C2-O3-C4-C5 -155°; C8-C9-N10-O11 132° | 0.056 |
| 4 | C1-C2-O3-C4 177°; C2-O3-C4-C5 -106°; C8-C9-N10-O11 134° | 0.063 |

## CCO[C@H]1[C@H](C)SC[C@@H]1[N+](=O)[O-]

| conformer | shape | energy above the lowest (eV) |
| --- | --- | --- |
| 1 | C1-C2-O3-C4 -165°; C2-O3-C4-C5 161°; C8-C9-N10-O11 -63° | 0.000 |
| 2 | C1-C2-O3-C4 179°; C2-O3-C4-C5 122°; C8-C9-N10-O11 107° | 0.008 |
| 3 | C1-C2-O3-C4 -80°; C2-O3-C4-C5 139°; C8-C9-N10-O11 121° | 0.027 |
| 4 | C1-C2-O3-C4 171°; C2-O3-C4-C5 75°; C8-C9-N10-O11 111° | 0.059 |
| 5 | C1-C2-O3-C4 -83°; C2-O3-C4-C5 154°; C8-C9-N10-O11 6° | 0.116 |

## CO/N=C/[C@@H]1C[C@@H](S(=O)(=O)[C@@H]2C[C@H]3CNCCC[C@H]3C2)[C@H]2C[C@H]21

| conformer | shape | energy above the lowest (eV) |
| --- | --- | --- |
| 1 | C1-O2-N3-C4 179°; N3-C4-C5-C6 2°; C6-C7-S8-O9 -180°; C7-S8-C11-C12 -58° | 0.000 |
| 2 | C1-O2-N3-C4 178°; N3-C4-C5-C6 -122°; C6-C7-S8-O9 48°; C7-S8-C11-C12 -59° | 0.012 |
| 3 | C1-O2-N3-C4 180°; N3-C4-C5-C6 110°; C6-C7-S8-O9 -72°; C7-S8-C11-C12 -78° | 0.022 |
| 4 | C1-O2-N3-C4 -179°; N3-C4-C5-C6 -126°; C6-C7-S8-O9 -72°; C7-S8-C11-C12 -77° | 0.035 |
| 5 | C1-O2-N3-C4 180°; N3-C4-C5-C6 -122°; C6-C7-S8-O9 169°; C7-S8-C11-C12 -176° | 0.052 |